Computed conformers (gas phase, atoms numbered as in the SMILES, hydrogens last, ±0.1 kcal/mol)

C#C[C@@H]1CC[C@H](N(C)c2nnno2)[C@@H](CCO)N1C(=O)OC

conformer: shape, energy above the lowest (kcal/mol)
- 1: C5-C6-N7-C8 -58°; C6-N7-C9-N10 171°; C6-C14-C15-C16 -84°; C14-C15-C16-O17 -53°; C15-C16-O17-H38 -173°, 0.00
- 2: C5-C6-N7-C8 -16°; C6-N7-C9-N10 171°; C6-C14-C15-C16 173°; C14-C15-C16-O17 -89°; C15-C16-O17-H38 151°, 0.62
- 3: C5-C6-N7-C8 -60°; C6-N7-C9-N10 168°; C6-C14-C15-C16 177°; C14-C15-C16-O17 -136°; C15-C16-O17-H38 60°; hydrogen bond O17-H···O20 2.10 Å, 0.94
- 4: C5-C6-N7-C8 -60°; C6-N7-C9-N10 -172°; C6-C14-C15-C16 -63°; C14-C15-C16-O17 74°; C15-C16-O17-H38 78°, 2.13
- 5: C5-C6-N7-C8 92°; C6-N7-C9-N10 165°; C6-C14-C15-C16 -59°; C14-C15-C16-O17 81°; C15-C16-O17-H38 177°, 2.49

CO[C@@](O)(CN(C)C)c1ccc(N)cc1

- 1: C1-O2-C3-O4 58°; O2-C3-O4-H19 83°; O2-C3-C5-N6 -77°; C3-C5-N6-C7 89°; O2-C3-C9-C10 -43°; hydrogen bond O4-H···N6 2.03 Å, 0.00
- 2: C1-O2-C3-O4 61°; O2-C3-O4-H19 123°; O2-C3-C5-N6 -150°; C3-C5-N6-C7 156°; O2-C3-C9-C10 -54°; hydrogen bond O4-H···N6 1.96 Å, 2.43
- 3: C1-O2-C3-O4 62°; O2-C3-O4-H19 61°; O2-C3-C5-N6 62°; C3-C5-N6-C7 -90°; O2-C3-C9-C10 139°, 5.04
- 4: C1-O2-C3-O4 -65°; O2-C3-O4-H19 -71°; O2-C3-C5-N6 47°; C3-C5-N6-C7 -159°; O2-C3-C9-C10 -9°, 5.60

O=Cc1c(C(F)(F)F)cnn1CCO

- 1: O1-C2-C3-C4 -175°; C3-C4-C5-F6 -177°; N10-N11-C12-C13 88°; N11-C12-C13-O14 58°; C12-C13-O14-H21 50°; hydrogen bond O14-H···O1 2.15 Å, 0.00
- 2: O1-C2-C3-C4 -178°; C3-C4-C5-F6 -179°; N10-N11-C12-C13 -15°; N11-C12-C13-O14 70°; C12-C13-O14-H21 -68°; hydrogen bond O14-H···N10 2.13 Å, 0.31
- 3: O1-C2-C3-C4 -176°; C3-C4-C5-F6 60°; N10-N11-C12-C13 97°; N11-C12-C13-O14 175°; C12-C13-O14-H21 -75°, 1.71
- 4: O1-C2-C3-C4 169°; C3-C4-C5-F6 -177°; N10-N11-C12-C13 75°; N11-C12-C13-O14 62°; C12-C13-O14-H21 -171°, 1.83
- 5: O1-C2-C3-C4 -175°; C3-C4-C5-F6 -180°; N10-N11-C12-C13 94°; N11-C12-C13-O14 -176°; C12-C13-O14-H21 -174°, 2.28

OOC/C=C\C(F)(F)F

- 1: H10-O1-O2-C3 115°; O1-O2-C3-C4 65°; O2-C3-C4-C5 179°; C4-C5-C6-F7 -6°, 0.00
- 2: H10-O1-O2-C3 -112°; O1-O2-C3-C4 -64°; O2-C3-C4-C5 163°; C4-C5-C6-F7 150°, 0.08
- 3: H10-O1-O2-C3 133°; O1-O2-C3-C4 -69°; O2-C3-C4-C5 154°; C4-C5-C6-F7 161°, 0.60
- 4: H10-O1-O2-C3 153°; O1-O2-C3-C4 -72°; O2-C3-C4-C5 -148°; C4-C5-C6-F7 -36°, 0.63
- 5: H10-O1-O2-C3 114°; O1-O2-C3-C4 174°; O2-C3-C4-C5 142°; C4-C5-C6-F7 52°, 0.80

CC[C@@H](O)C(=O)CS(C)(=O)=O

- 1: C1-C2-C3-O4 61°; C2-C3-O4-H18 -180°; C2-C3-C5-O6 77°; C3-C5-C7-S8 -92°; C5-C7-S8-C9 -70°; hydrogen bond O4-H···O11 2.00 Å, 0.00
- 2: C1-C2-C3-O4 -61°; C2-C3-O4-H18 -175°; C2-C3-C5-O6 70°; C3-C5-C7-S8 -89°; C5-C7-S8-C9 -69°; hydrogen bond O4-H···O11 2.00 Å, 0.17
- 3: C1-C2-C3-O4 62°; C2-C3-O4-H18 60°; C2-C3-C5-O6 44°; C3-C5-C7-S8 88°; C5-C7-S8-C9 69°; hydrogen bond O4-H···O10 2.02 Å, 0.44
- 4: C1-C2-C3-O4 170°; C2-C3-O4-H18 176°; C2-C3-C5-O6 85°; C3-C5-C7-S8 -96°; C5-C7-S8-C9 -71°; hydrogen bond O4-H···O11 1.99 Å, 0.55

CN(N)c1nn(C(=O)O)c(OC[C@@H](Br)/C=C/N)c1O

- 1: C1-N2-N3-H23 72°; C1-N2-C4-N5 -15°; N5-N6-C7-O8 -176°; N6-C7-O9-H25 -3°; N6-C10-O11-C12 -131°; hydrogen bond O9-H···N5 1.91 Å, 0.00
- 2: C1-N2-N3-H23 150°; C1-N2-C4-N5 141°; N5-N6-C7-O8 178°; N6-C7-O9-H25 1°; N6-C10-O11-C12 74°; hydrogen bond O9-H···N5 1.93 Å, 3.17
- 3: C1-N2-N3-H23 45°; C1-N2-C4-N5 15°; N5-N6-C7-O8 -178°; N6-C7-O9-H25 180°; N6-C10-O11-C12 -134°, 5.49
- 4: C1-N2-N3-H23 73°; C1-N2-C4-N5 -16°; N5-N6-C7-O8 2°; N6-C7-O9-H25 2°; N6-C10-O11-C12 -140°, 6.03
- 5: C1-N2-N3-H23 72°; C1-N2-C4-N5 -15°; N5-N6-C7-O8 177°; N6-C7-O9-H25 -180°; N6-C10-O11-C12 159°, 7.07